Computed reaction enthalpies from bond strengths (gas phase, 298.15 K, bond dissociation enthalpies in kcal/mol, machine-learned potential, ±0.6 kcal/mol):

CC(=O)CC=Cc1cccc(C=O)c1 + chlorine, ClCl -> O=CCl + CC(=O)CC=Cc1cccc(Cl)c1; broken C-C in CC(=O)CC=Cc1cccc(C=O)c1 99.3, Cl-Cl in chlorine, ClCl 57.8; formed C-Cl in O=CCl 82.9, C-Cl in CC(=O)CC=Cc1cccc(Cl)c1 97.0; ΔH 157.1 - 179.9 = -22.8 kcal/mol